# Reaction enthalpies from bond strengths (computed, isolated molecules, 298.15 K, bond dissociation enthalpies in kcal/mol, machine-learned potential, ±0.5 kcal/mol)

Cc1cnc(S)nc1 + N (ammonia) → NS + Cc1cncnc1: ΔH 18.7 kcal/mol
  broken: S-C in Cc1cnc(S)nc1 87.2, N-H in N (ammonia) 107.2
  formed: S-N in NS 66.6, C-H in Cc1cncnc1 109.1